Vibrations of O=C(CN1CCC[C@@H](CO)C1)[C@@H]1CCCN1, C12H22N2O2 (computed, gas phase, harmonic)

Frequencies (harmonic, cm-1): 23, 30, 47, 62, 83, 110, 147, 162, 195, 218, 270, 283, 299, 303, 318, 362, 390, 415, 447, 482, 521, 546, 578, 600, 619, 721, 772, 820, 831, 874, 892, 900, 907, 918, 930, 936, 952, 983, 990, 994, 1010, 1041, 1051, 1075, 1101, 1112, 1132, 1143, 1153, 1168, 1186, 1188, 1198, 1205, 1215, 1217, 1250, 1270, 1287, 1289, 1309, 1316, 1317, 1337, 1345, 1347, 1366, 1370, 1373, 1379, 1387, 1403, 1413, 1423, 1431, 1474, 1487, 1491, 1495, 1498, 1500, 1504, 1513, 1516, 1520, 1762, 2906, 2915, 2970, 3001, 3012, 3015, 3028, 3040, 3048, 3053, 3061, 3070, 3073, 3080, 3083, 3085, 3092, 3105, 3108, 3118, 3497, 3841
Zero-point energy: 9.280 eV
Entropy at 298.15 K (vibrations below 60 cm^-1 counted as 60): 532.7 J/(mol K)
Rotational constants (GHz): 0.794, 0.299, 0.264